Geometry and vibrations (calculated, isolated molecules, Å, at the energy minimum)

C=C[C@H]1CO[C@H](C#N)C1, C7H9NO

18
C=C[C@H]1CO[C@H](C#N)C1
H 1.028 -1.566 1.192
C 0.841 -0.498 1.091
H -1.624 1.003 -0.599
C 0.221 -0.151 -0.271
C -0.816 0.906 0.121
H 1.802 1.195 -0.989
H -0.339 1.876 0.263
C -1.266 0.388 1.482
C 1.224 0.319 -1.270
H -1.705 1.153 2.119
C 1.442 -0.262 -2.448
H -0.301 -1.025 -0.665
H 1.772 0.043 1.257
H 2.181 0.121 -3.136
C -2.249 -0.710 1.327
H 0.881 -1.135 -2.754
N -3.001 -1.576 1.177
O -0.089 -0.080 2.103

Harmonic vibrations (cm^-1): 42, 75, 93, 182, 249, 291, 334, 410, 485, 555, 632, 675, 759, 844, 888, 937, 942, 946, 995, 998, 1019, 1064, 1104, 1131, 1178, 1205, 1262, 1272, 1308, 1323, 1333, 1350, 1374, 1397, 1469, 1490, 1531, 1696, 2285, 3052, 3059, 3069, 3106, 3109, 3136, 3140, 3150, 3242
Zero-point energy: 4.041 eV
Entropy at 298.15 K (vibrations below 60 cm^-1 counted as 60): 388.4 J/(mol K)
Rotational constants (GHz): 3.103, 1.065, 0.944

NCNC(=O)c1noc(NN)c1Cl, C5H8ClN5O2

21
NCNC(=O)c1noc(NN)c1Cl
H 1.613 2.417 -3.310
H -2.477 -1.565 2.506
C 0.820 1.079 -2.064
O 0.487 2.081 -1.237
H -2.539 -0.068 3.441
N 1.364 1.443 -3.264
H -1.362 1.006 1.748
Cl 0.615 -1.668 -2.205
N 2.354 0.620 -3.848
C 0.481 -0.120 -1.503
N -0.113 1.546 -0.093
H 1.886 -0.130 -4.337
H -0.312 -0.581 4.189
H 2.926 0.201 -3.123
C -0.666 -0.643 0.798
C -0.102 0.247 -0.263
N -0.912 -1.301 3.811
C -1.882 -0.746 2.903
N -1.346 -0.000 1.768
O -0.504 -1.851 0.764
H -0.330 -1.966 3.318

Harmonic vibrations (cm^-1): 28, 46, 72, 85, 121, 140, 180, 211, 242, 263, 297, 351, 372, 383, 390, 488, 521, 542, 552, 622, 633, 702, 780, 796, 820, 862, 943, 944, 974, 1003, 1070, 1139, 1152, 1186, 1234, 1278, 1310, 1351, 1405, 1416, 1457, 1490, 1492, 1544, 1575, 1666, 1671, 1699, 1746, 3087, 3141, 3478, 3514, 3583, 3603, 3604, 3620
Zero-point energy: 4.269 eV
Entropy at 298.15 K (vibrations below 60 cm^-1 counted as 60): 481.5 J/(mol K)
Rotational constants (GHz): 1.530, 0.380, 0.316

Cc1ccnc([C@H](CCO)S(=O)(=O)Nc2ncns2)c1/C=N\O, C12H15N5O4S2

38
Cc1ccnc([C@H](CCO)S(=O)(=O)Nc2ncns2)c1/C=N\O
O -0.343 -4.541 -0.592
H 0.964 -2.520 0.559
C 0.821 -0.974 -0.919
C 2.168 0.727 1.867
S 1.591 2.310 1.509
C -1.794 1.652 -0.050
C -0.368 -3.180 -0.983
O 3.416 -0.989 -1.229
O 2.260 1.210 -1.003
N 2.126 0.454 3.144
H 1.758 -2.909 -0.981
C 1.607 1.542 3.784
H -1.262 -2.679 -0.605
H -0.119 2.264 -2.378
H -1.526 -0.176 2.787
C -0.596 1.310 -2.196
C -2.483 2.847 -0.638
C 0.884 -2.445 -0.526
H -0.432 -4.578 0.362
N -0.488 -0.566 1.059
C -0.888 0.899 -0.804
N 1.255 2.602 3.104
C -0.252 -0.190 -0.200
H -2.965 2.595 -1.582
N 2.674 -0.187 0.966
S 2.406 -0.169 -0.656
H -0.424 -3.180 -2.070
H -1.683 -0.909 -3.845
O -1.497 -0.563 -2.968
C -2.023 1.259 1.263
H 0.701 -0.875 -2.000
H -3.234 3.235 0.046
N -0.882 0.663 -3.261
H 1.485 1.521 4.856
H 2.981 -1.062 1.365
H -1.765 3.643 -0.840
C -1.360 0.150 1.768
H -2.710 1.810 1.889

Harmonic vibrations (cm^-1): 24, 42, 46, 55, 65, 70, 77, 95, 108, 113, 117, 142, 154, 202, 207, 232, 235, 264, 278, 286, 311, 318, 321, 326, 362, 394, 447, 465, 480, 507, 528, 532, 553, 560, 572, 608, 615, 649, 663, 671, 699, 749, 778, 790, 825, 835, 852, 866, 886, 892, 925, 927, 932, 953, 989, 1023, 1031, 1062, 1078, 1092, 1103, 1116, 1166, 1178, 1197, 1211, 1232, 1263, 1280, 1285, 1292, 1308, 1322, 1329, 1332, 1364, 1369, 1377, 1403, 1420, 1422, 1430, 1448, 1475, 1489, 1492, 1495, 1502, 1515, 1555, 1608, 1635, 1696, 3038, 3041, 3059, 3090, 3101, 3108, 3129, 3140, 3176, 3180, 3199, 3227, 3590, 3832, 3843
Zero-point energy: 7.745 eV
Entropy at 298.15 K (vibrations below 60 cm^-1 counted as 60): 661.8 J/(mol K)
Rotational constants (GHz): 0.293, 0.227, 0.185